**Conformers, calculated (gas phase, atoms numbered as in the SMILES, hydrogens last, ±0.4 kJ/mol)**

C#C[C@H]1CCN(C(F)(F)F)C1:

conformer	shape	relative energy (kJ/mol)
1	C5-N6-C7-F8 52°	0.00
2	C5-N6-C7-F8 -55°	0.13

N#C[C@](N)(C=O)Cc1ccco1:

conformer	shape	relative energy (kJ/mol)
1	C2-C3-N4-H13 171°; C2-C3-C5-O6 118°; C2-C3-C7-C8 179°; C3-C7-C8-C9 102°	0.00
2	C2-C3-N4-H13 33°; C2-C3-C5-O6 115°; C2-C3-C7-C8 56°; C3-C7-C8-C9 -90°	2.83
3	C2-C3-N4-H13 76°; C2-C3-C5-O6 -16°; C2-C3-C7-C8 -61°; C3-C7-C8-C9 98°	3.17
4	C2-C3-N4-H13 170°; C2-C3-C5-O6 121°; C2-C3-C7-C8 168°; C3-C7-C8-C9 -110°	3.33
5	C2-C3-N4-H13 73°; C2-C3-C5-O6 -108°; C2-C3-C7-C8 -66°; C3-C7-C8-C9 -97°	5.57

CS(=O)(=O)N1CC[C@H](O)C1:

conformer	shape	relative energy (kJ/mol)
1	C1-S2-N5-C6 71°; C7-C8-O9-H19 64°	0.00
2	C1-S2-N5-C6 -155°; C7-C8-O9-H19 -93°; hydrogen bond O9-H···O3 2.04 Å	0.89
3	C1-S2-N5-C6 -73°; C7-C8-O9-H19 -72°	4.87
4	C1-S2-N5-C6 84°; C7-C8-O9-H19 -172°	7.14
5	C1-S2-N5-C6 -70°; C7-C8-O9-H19 66°	9.31

CC[C@H]1CNCN1:

conformer	shape	relative energy (kJ/mol)
1	C1-C2-C3-C4 176°	0.00
2	C1-C2-C3-C4 69°	2.21
3	C1-C2-C3-C4 -67°	4.12
4	C1-C2-C3-C4 -56°	6.24
5	C1-C2-C3-C4 -64°	9.77

C/C=C/c1ccnc(N(C(C)=O)C(=O)c2nnno2)n1:

conformer	shape	relative energy (kJ/mol)
1	C2-C3-C4-C5 -176°; N7-C8-N9-C10 -52°; C8-N9-C10-C11 160°; C8-N9-C13-O14 159°; N9-C13-C15-N16 -52°	0.00
2	C2-C3-C4-C5 175°; N7-C8-N9-C10 -126°; C8-N9-C10-C11 -163°; C8-N9-C13-O14 -159°; N9-C13-C15-N16 48°	1.89
3	C2-C3-C4-C5 -176°; N7-C8-N9-C10 -44°; C8-N9-C10-C11 -24°; C8-N9-C13-O14 -18°; N9-C13-C15-N16 -55°	4.85
4	C2-C3-C4-C5 -11°; N7-C8-N9-C10 -55°; C8-N9-C10-C11 162°; C8-N9-C13-O14 160°; N9-C13-C15-N16 -49°	5.71
5	C2-C3-C4-C5 -178°; N7-C8-N9-C10 -57°; C8-N9-C10-C11 -16°; C8-N9-C13-O14 -12°; N9-C13-C15-N16 130°	8.09

C/C=C\c1ccnc(N(C(C)=O)C(=O)c2nnno2)n1:

conformer	shape	relative energy (kJ/mol)
1	C2-C3-C4-C5 161°; N7-C8-N9-C10 -130°; C8-N9-C10-C11 -163°; C8-N9-C13-O14 -158°; N9-C13-C15-N16 46°	0.00
2	C2-C3-C4-C5 169°; N7-C8-N9-C10 -55°; C8-N9-C10-C11 162°; C8-N9-C13-O14 159°; N9-C13-C15-N16 -49°	0.72
3	C2-C3-C4-C5 170°; N7-C8-N9-C10 136°; C8-N9-C10-C11 -26°; C8-N9-C13-O14 -18°; N9-C13-C15-N16 -51°	7.13
4	C2-C3-C4-C5 167°; N7-C8-N9-C10 -33°; C8-N9-C10-C11 -25°; C8-N9-C13-O14 146°; N9-C13-C15-N16 -37°	10.33
5	C2-C3-C4-C5 34°; N7-C8-N9-C10 -47°; C8-N9-C10-C11 -24°; C8-N9-C13-O14 -17°; N9-C13-C15-N16 -55°	10.75